## Deprotonation enthalpies, computed (gas phase, 298.15 K, ±0.6 kcal/mol)

### CC(=O)NCC(=O)c1cccc(CO)c1

| ion formed | atom | deprotonation enthalpy (kcal/mol) |
| --- | --- | --- |
| CC(=O)N[CH-]C(=O)c1cccc(CO)c1 | C | 344.5 |
| CC(=O)[N-]CC(=O)c1cccc(CO)c1 | N | 348.8 |
| [CH2-]C(=O)NCC(=O)c1cccc(CO)c1 | C | 359.2 |
| CC(=O)NCC(=O)c1cccc(C[O-])c1 | O | 360.8 |

### CC(=O)NCC(=O)c1cccc(Cl)c1

| ion formed | atom | deprotonation enthalpy (kcal/mol) |
| --- | --- | --- |
| CC(=O)N[CH-]C(=O)c1cccc(Cl)c1 | C | 342.5 |
| CC(=O)[N-]CC(=O)c1cccc(Cl)c1 | N | 347.2 |
| [CH2-]C(=O)NCC(=O)c1cccc(Cl)c1 | C | 365.2 |

### CC(=O)NCC(=O)c1cccc(F)c1

| ion formed | atom | deprotonation enthalpy (kcal/mol) |
| --- | --- | --- |
| CC(=O)N[CH-]C(=O)c1cccc(F)c1 | C | 343.4 |
| CC(=O)[N-]CC(=O)c1cccc(F)c1 | N | 348.8 |
| [CH2-]C(=O)NCC(=O)c1cccc(F)c1 | C | 367.6 |

### CC(=O)NCC(=O)c1cccc(NC(C)=O)c1

| ion formed | atom | deprotonation enthalpy (kcal/mol) |
| --- | --- | --- |
| CC(=O)[N-]c1cccc(C(=O)CNC(C)=O)c1 | N | 339.6 |
| CC(=O)N[CH-]C(=O)c1cccc(NC(C)=O)c1 | C | 343.7 |
| CC(=O)[N-]CC(=O)c1cccc(NC(C)=O)c1 | N | 349.4 |
| [CH2-]C(=O)Nc1cccc(C(=O)CNC(C)=O)c1 | C | 360.1 |
| [CH2-]C(=O)NCC(=O)c1cccc(NC(C)=O)c1 | C | 364.0 |

### CC(=O)NCC(=O)c1cccc(OC(C)=O)c1

| ion formed | atom | deprotonation enthalpy (kcal/mol) |
| --- | --- | --- |
| CC(=O)N[CH-]C(=O)c1cccc(OC(C)=O)c1 | C | 344.6 |
| CC(=O)[N-]CC(=O)c1cccc(OC(C)=O)c1 | N | 347.8 |
| [CH2-]C(=O)Oc1cccc(C(=O)CNC(C)=O)c1 | C | 348.3 |
| [CH2-]C(=O)NCC(=O)c1cccc(OC(C)=O)c1 | C | 367.6 |

### CC(=O)NCC(=O)c1cccc(S(C)(=O)=O)c1

| ion formed | atom | deprotonation enthalpy (kcal/mol) |
| --- | --- | --- |
| CC(=O)N[CH-]C(=O)c1cccc(S(C)(=O)=O)c1 | C | 338.0 |
| CC(=O)[N-]CC(=O)c1cccc(S(C)(=O)=O)c1 | N | 343.1 |
| [CH2-]C(=O)NCC(=O)c1cccc(S(C)(=O)=O)c1 | C | 355.3 |
| [CH2-]S(=O)(=O)c1cccc(C(=O)CNC(C)=O)c1 | C | 355.6 |

### CC(=O)NCC(=O)c1ccccc1

| ion formed | atom | deprotonation enthalpy (kcal/mol) |
| --- | --- | --- |
| CC(=O)N[CH-]C(=O)c1ccccc1 | C | 347.3 |
| CC(=O)[N-]CC(=O)c1ccccc1 | N | 350.9 |
| [CH2-]C(=O)NCC(=O)c1ccccc1 | C | 368.6 |

### CC(=O)Nc1cccc(C(=O)CBr)c1

| ion formed | atom | deprotonation enthalpy (kcal/mol) |
| --- | --- | --- |
| CC(=O)[N-]c1cccc(C(=O)CBr)c1 | N | 338.8 |
| CC(=O)Nc1cccc(C(=O)[CH-]Br)c1 | C | 347.7 |
| [CH2-]C(=O)Nc1cccc(C(=O)CBr)c1 | C | 358.8 |